**Computed isomers (isolated molecules, 298.15 K, ±0.2 kcal/mol)**

C14H26N2O3

{"isomer": "CO[C@H]1CCCC[C@H]1CC[C@@H]1CCC[C@@H]([N+](=O)[O-])N1", "enthalpy_above_the_lowest_of_these_kcal_per_mol": 0.0}
{"isomer": "CO[C@H]1CCCC[C@H]1CC[C@@H]1CCC[C@H]([N+](=O)[O-])N1", "enthalpy_above_the_lowest_of_these_kcal_per_mol": 2.8}
{"isomer": "CO[C@H]1CCCC[C@H]1CC[C@H]1CCC[C@H]([N+](=O)[O-])N1", "enthalpy_above_the_lowest_of_these_kcal_per_mol": 3.1}
{"isomer": "CO[C@H]1CCCC[C@@H]1CC[C@H]1CCC[C@H]([N+](=O)[O-])N1", "enthalpy_above_the_lowest_of_these_kcal_per_mol": 3.3}

C8H14N2O2

{"isomer": "C=C[C@H](N/C=C\\NC(C)=O)OC", "enthalpy_above_the_lowest_of_these_kcal_per_mol": 0.0}
{"isomer": "C=C[C@H](N/C=C/NC(C)=O)OC", "enthalpy_above_the_lowest_of_these_kcal_per_mol": 4.2}

C10H8N2O2

{"isomer": "N#Cc1ccc(CC(=O)/N=C\\O)cc1", "enthalpy_above_the_lowest_of_these_kcal_per_mol": 0.0}
{"isomer": "N#Cc1ccc(CC(=O)/N=C/O)cc1", "enthalpy_above_the_lowest_of_these_kcal_per_mol": 3.3}

C10H11FO

{"isomer": "FC/C=C/[C@H]1C[C@@H]1c1ccco1", "enthalpy_above_the_lowest_of_these_kcal_per_mol": 0.0}
{"isomer": "FC/C=C/[C@H]1C[C@H]1c1ccco1", "enthalpy_above_the_lowest_of_these_kcal_per_mol": 0.1}
{"isomer": "FC/C=C\\[C@H]1C[C@@H]1c1ccco1", "enthalpy_above_the_lowest_of_these_kcal_per_mol": 1.9}
{"isomer": "FC/C=C\\[C@H]1C[C@H]1c1ccco1", "enthalpy_above_the_lowest_of_these_kcal_per_mol": 2.6}